Heats of reaction, computed (isolated molecules, 298.15 K, machine-learned potential, ±0.03 eV):

| reaction | reaction enthalpy (eV) | Gibbs energy of reaction (eV) |
| --- | --- | --- |
| NCS(=O)(=O)NCCO + C ⇌ CCNS(=O)(=O)CN + CO | 0.289 | 0.169 |
| NCS(=O)(=O)NCCO + C ⇌ CCO + CNS(=O)(=O)CN | 0.277 | 0.127 |
| CC(CC#N)N(C)C + C ⇌ CCC#N + CCN(C)C | 0.162 | 0.069 |
| CC(CC#N)N(C)C + ClCl ⇌ CC(CC#N)N(C)CCl + Cl | -1.487 | -1.466 |
| O=C(O)CC=CS + Cl ⇌ O=C(O)CC(Cl)CS | -0.670 | -0.211 |
| O=C(O)CC=CS + BrBr ⇌ O=C(O)CC(Br)C(S)Br | -1.032 | -0.535 |